Reaction energies, calculated (isolated molecules, 298.15 K, ±0.8 kcal/mol):

| reaction | type | ΔH (kcal/mol) | Gibbs energy of reaction (kcal/mol) |
| --- | --- | --- | --- |
| O=C(OCBr)c1cccc(C2CC2)c1 + O[N+](=O)[O-] ⇌ O=C(OCBr)c1cc(C2CC2)ccc1[N+](=O)[O-] + O | nitration of the aromatic ring with nitric acid | -25.1 | -23.3 |
| O=C(OCBr)c1cccc(C2CC2)c1 + ClCl ⇌ O=C(OCBr)c1ccc(Cl)c(C2CC2)c1 + Cl | chlorination of the aromatic ring | -29.8 | -29.0 |
| O=C(OCBr)c1cccc(C2CC2)c1 + ClCl ⇌ O=C(OCBr)c1cccc(C2CC2Cl)c1 + Cl | chlorination of a saturated carbon | -27.2 | -26.9 |
| O=C(OCBr)c1cccc(C2CC2)c1 + [H][H] ⇌ CC(C)c1cccc(C(=O)OCBr)c1 | opening of the three-membered ring with hydrogen | -37.6 | -29.5 |